# Computed bond dissociation enthalpy by substituent (gas phase, 298.15 K, from a machine-learned potential, ±0.5 kcal/mol)

| substituent | molecule | product | bond dissociation enthalpy (kcal/mol) |
| --- | --- | --- | --- |
| mercapto | SCCc1cccc(C2CC2)c1 | [CH2]CS + [c]1cccc(C2CC2)c1 | 102.6 |
| hydroxymethyl | OCCCc1cccc(C2CC2)c1 | [CH2]CCO + [c]1cccc(C2CC2)c1 | 102.4 |
| methylthio | CSCCc1cccc(C2CC2)c1 | [CH2]CSC + [c]1cccc(C2CC2)c1 | 102.6 |
| bromo | BrCCc1cccc(C2CC2)c1 | [CH2]CBr + [c]1cccc(C2CC2)c1 | 100.9 |
| tert-butyl | CC(C)(C)CCc1cccc(C2CC2)c1 | [CH2]CC(C)(C)C + [c]1cccc(C2CC2)c1 | 102.2 |
| dimethylamino | CN(C)CCc1cccc(C2CC2)c1 | [CH2]CN(C)C + [c]1cccc(C2CC2)c1 | 102.3 |
| methoxycarbonyl | COC(=O)CCc1cccc(C2CC2)c1 | [CH2]CC(=O)OC + [c]1cccc(C2CC2)c1 | 103.1 |
| H | CCc1cccc(C2CC2)c1 | [CH2]C + [c]1cccc(C2CC2)c1 | 102.0 |